**Computed acidities (gas phase, 298.15 K, from a machine-learned potential, ±0.02 eV)**

**O=CN(CCC(=O)O)CC(F)(F)F**

{"ion_formed": "O=CN(CCC(=O)[O-])CC(F)(F)F", "atom": "O", "deprotonation_enthalpy_ev": 14.327}
{"ion_formed": "O=CN(C[CH-]C(=O)O)CC(F)(F)F", "atom": "C", "deprotonation_enthalpy_ev": 15.132}

**O=CN(CCCO)CC(F)(F)F**

{"ion_formed": "O=CN(CCC[O-])CC(F)(F)F", "atom": "O", "deprotonation_enthalpy_ev": 15.474}

**O=CN(CCO)CC1CO1**

{"ion_formed": "O=CN(CC[O-])CC1CO1", "atom": "O", "deprotonation_enthalpy_ev": 15.586}